Enthalpies of isomers (calculated, gas phase, 298.15 K, machine-learned potential, ±1.4 kJ/mol):

C8H10O3

{"isomer": "O=C[C@H]1C[C@@H](C2CC2)C(=O)O1", "enthalpy_above_the_lowest_of_these_kj_per_mol": 0}
{"isomer": "O=C[C@H]1C[C@H](C2CC2)C(=O)O1", "enthalpy_above_the_lowest_of_these_kj_per_mol": 0}

C4H10NOP

{"isomer": "CC[P@H]CC(N)=O", "enthalpy_above_the_lowest_of_these_kj_per_mol": 0}
{"isomer": "C[P@H]CNC(C)=O", "enthalpy_above_the_lowest_of_these_kj_per_mol": 18}
{"isomer": "CC(=O)C[P@H]CN", "enthalpy_above_the_lowest_of_these_kj_per_mol": 77}
{"isomer": "CC(=O)[P@H]CCN", "enthalpy_above_the_lowest_of_these_kj_per_mol": 87}

C12H17BBrN5O5

{"isomer": "NCN(C(=O)NC1CC1)c1cc(Br)c(OB(O)O)c(N)c1/C=N/O", "enthalpy_above_the_lowest_of_these_kj_per_mol": 0}
{"isomer": "NCN(C(=O)NC1CC1)c1cc(Br)c(OB(O)O)c(N)c1/C=N\\O", "enthalpy_above_the_lowest_of_these_kj_per_mol": 17}